Calculated vibrations (isolated molecules, harmonic):

CCCOC(=O)c1cccc(O)c1, C10H12O3:

Vibrational wavenumbers, cm⁻¹: 25, 57, 69, 99, 140, 195, 205, 234, 264, 296, 338, 356, 409, 440, 454, 514, 552, 553, 680, 692, 768, 773, 818, 820, 902, 906, 922, 924, 934, 989, 996, 1016, 1090, 1099, 1136, 1139, 1177, 1182, 1201, 1268, 1281, 1312, 1323, 1349, 1359, 1386, 1418, 1428, 1488, 1492, 1505, 1516, 1519, 1537, 1651, 1658, 1771, 3042, 3045, 3058, 3086, 3112, 3119, 3129, 3185, 3193, 3211, 3228, 3840
Zero-point energy: 128.5 kcal/mol
Entropy at 298.15 K (vibrations below 60 cm^-1 counted as 60): 465.8 J/(mol K)
Rotational constants (GHz): 1.932, 0.377, 0.324

O=S(=O)(c1ccccn1)[C@H]1CCCO1, C9H11NO3S:

Vibrational wavenumbers, cm⁻¹: 38, 46, 70, 94, 151, 179, 231, 258, 261, 301, 368, 384, 406, 481, 561, 594, 601, 624, 702, 738, 751, 772, 794, 868, 909, 922, 943, 958, 962, 988, 1010, 1020, 1054, 1062, 1104, 1109, 1122, 1151, 1165, 1200, 1215, 1226, 1258, 1282, 1297, 1318, 1321, 1341, 1351, 1370, 1396, 1464, 1490, 1493, 1507, 1528, 1616, 1629, 3056, 3073, 3082, 3117, 3128, 3138, 3148, 3185, 3199, 3215, 3227
Zero-point energy: 123.8 kcal/mol
Entropy at 298.15 K (vibrations below 60 cm^-1 counted as 60): 462.7 J/(mol K)
Rotational constants (GHz): 1.282, 0.438, 0.411

O=C(Nc1ccccn1)c1cnnc2ncnnc12, C11H7N7O:

Vibrational wavenumbers, cm⁻¹: 30, 41, 72, 79, 105, 176, 196, 201, 252, 258, 370, 380, 386, 416, 478, 488, 510, 539, 545, 577, 626, 637, 676, 688, 755, 762, 796, 817, 828, 858, 865, 882, 911, 936, 970, 974, 980, 986, 1008, 1017, 1059, 1071, 1120, 1141, 1145, 1168, 1221, 1267, 1275, 1294, 1312, 1317, 1343, 1351, 1451, 1474, 1481, 1498, 1563, 1578, 1590, 1606, 1631, 1646, 1738, 3181, 3197, 3218, 3218, 3233, 3261, 3456
Zero-point energy: 114.6 kcal/mol
Entropy at 298.15 K (vibrations below 60 cm^-1 counted as 60): 496.1 J/(mol K)
Rotational constants (GHz): 0.887, 0.219, 0.175

CC(C)(C)NCc1ccc2ccnc(S(N)(=O)=O)c2c1, C14H19N3O2S:

Vibrational wavenumbers, cm⁻¹: 19, 22, 28, 49, 83, 103, 131, 142, 184, 190, 225, 226, 243, 270, 274, 280, 288, 330, 341, 347, 362, 427, 429, 442, 452, 454, 471, 504, 520, 548, 568, 581, 589, 683, 686, 729, 743, 773, 792, 797, 819, 855, 871, 894, 904, 913, 928, 942, 952, 960, 981, 994, 1012, 1026, 1050, 1067, 1088, 1109, 1130, 1162, 1192, 1207, 1217, 1232, 1255, 1260, 1274, 1298, 1303, 1345, 1370, 1381, 1399, 1405, 1410, 1417, 1425, 1449, 1479, 1481, 1488, 1491, 1493, 1509, 1515, 1525, 1526, 1542, 1603, 1606, 1632, 1677, 2996, 3027, 3030, 3038, 3065, 3103, 3107, 3110, 3115, 3121, 3126, 3181, 3187, 3200, 3203, 3206, 3494, 3532, 3637
Zero-point energy: 201.4 kcal/mol
Entropy at 298.15 K (vibrations below 60 cm^-1 counted as 60): 594.3 J/(mol K)
Rotational constants (GHz): 0.563, 0.159, 0.132

C=CC[C@H](F)Cl, C4H6ClF:

Vibrational wavenumbers, cm⁻¹: 78, 104, 210, 333, 381, 436, 495, 646, 710, 931, 950, 970, 1026, 1074, 1092, 1148, 1243, 1306, 1327, 1331, 1395, 1462, 1482, 1695, 3049, 3100, 3125, 3146, 3174, 3241
Zero-point energy: 58.1 kcal/mol
Entropy at 298.15 K (vibrations below 60 cm^-1 counted as 60): 344.6 J/(mol K)
Rotational constants (GHz): 4.607, 1.736, 1.337

C=C(C)CO/C=C/B(O)O, C6H11BO3:

Vibrational wavenumbers, cm⁻¹: 42, 48, 72, 131, 155, 179, 210, 263, 330, 391, 402, 409, 470, 501, 541, 555, 627, 665, 708, 832, 834, 882, 918, 962, 991, 1003, 1006, 1014, 1037, 1053, 1095, 1176, 1274, 1298, 1325, 1370, 1385, 1410, 1415, 1418, 1454, 1485, 1497, 1499, 1663, 1707, 3036, 3042, 3100, 3101, 3134, 3139, 3180, 3199, 3229, 3867, 3899
Zero-point energy: 108.1 kcal/mol
Entropy at 298.15 K (vibrations below 60 cm^-1 counted as 60): 439.3 J/(mol K)
Rotational constants (GHz): 2.219, 0.657, 0.581